**Conformers, computed (gas phase, atoms numbered as in the SMILES, hydrogens last, machine-learned potential, ±0.004 eV)**

**CNc1coc(Cl)n1**

conformer	shape	energy above the lowest (eV)
1	C1-N2-C3-C4 -16°	0.000
2	C1-N2-C3-C4 148°	0.078

**C[C@H]1C[C@](C)(Cc2ccnc(S)n2)[C@@H]1C#N**

conformer	shape	energy above the lowest (eV)
1	C3-C4-C6-C7 -38°; C4-C6-C7-C8 -103°; N10-C11-S12-H30 0°	0.000
2	C3-C4-C6-C7 74°; C4-C6-C7-C8 98°; N10-C11-S12-H30 0°	0.001
3	C3-C4-C6-C7 75°; C4-C6-C7-C8 100°; N10-C11-S12-H30 179°	0.012
4	C3-C4-C6-C7 -37°; C4-C6-C7-C8 -102°; N10-C11-S12-H30 -179°	0.013
5	C3-C4-C6-C7 69°; C4-C6-C7-C8 -97°; N10-C11-S12-H30 1°	0.039

**C[C@H]1C[C@@](C)(Cc2ccnc(S)n2)[C@H]1C#N**

conformer	shape	energy above the lowest (eV)
1	C3-C4-C6-C7 177°; C4-C6-C7-C8 -94°; N10-C11-S12-H30 0°	0.000
2	C3-C4-C6-C7 169°; C4-C6-C7-C8 162°; N10-C11-S12-H30 0°	0.025
3	C3-C4-C6-C7 175°; C4-C6-C7-C8 141°; N10-C11-S12-H30 176°	0.031
4	C3-C4-C6-C7 -63°; C4-C6-C7-C8 92°; N10-C11-S12-H30 0°	0.039